# Bond strengths (computed, isolated molecules, 298.15 K, some bonds left out, machine-learned potential, ±0.5 kcal/mol)

## CS(=O)(=O)C(=O)C=CCO

bond: radicals formed; bond dissociation enthalpy (kcal/mol)
C-S: [CH3] (methyl radical) + O=C(C=CCO)[S](=O)=O; 69.2
C-S: C[S](=O)=O + O=[C]C=CCO; 59.2
C-C: [CH]=CC(=O)S(C)(=O)=O + [CH2]O; 99.5
C-O: [CH2]C=CC(=O)S(C)(=O)=O + [OH] (hydroxyl radical); 76.3
C-H: [CH2]S(=O)(=O)C(=O)C=CCO + [H] (hydrogen atom); 105.5
C-H: CS(=O)(=O)C(=O)[C]=CCO + [H] (hydrogen atom); 106.3
C-H: CS(=O)(=O)C(=O)C=[C]CO + [H] (hydrogen atom); 110.0
C-H: CS(=O)(=O)C(=O)C=C[CH]O + [H] (hydrogen atom); 68.6
O-H: CS(=O)(=O)C(=O)C=CC[O] + [H] (hydrogen atom); 106.0

## CS(=O)(=O)C(O)C=CC=O

C-S: [CH3] (methyl radical) + O=CC=CC(O)[S](=O)=O; 71.8
C-S: C[S](=O)=O + O=CC=C[CH]O; 41.0
C-O: CS(=O)(=O)[CH]C=CC=O + [OH] (hydroxyl radical); 82.9
C-C: CS(=O)(=O)[CH]O + [CH]=CC=O; 97.2
C-C: [CH]=CC(O)S(C)(=O)=O + [CH]=O (formyl radical); 97.5
C-H: [CH2]S(=O)(=O)C(O)C=CC=O + [H] (hydrogen atom); 104.9
C-H: CS(=O)(=O)[C](O)C=CC=O + [H] (hydrogen atom); 79.2
C-H: CS(=O)(=O)C(O)[C]=CC=O + [H] (hydrogen atom); 110.7
C-H: CS(=O)(=O)C(O)C=[C]C=O + [H] (hydrogen atom); 110.1
C-H: CS(=O)(=O)C(O)C=C[C]=O + [H] (hydrogen atom); 90.8

## CS(=O)C(=O)C=CC(O)C(F)(F)F

C-S: [CH3] (methyl radical) + O=[S]C(=O)C=CC(O)C(F)(F)F; 53.7
C-S: C[S]=O + O=[C]C=CC(O)C(F)(F)F; 45.9
C-C: [CH]=CC(=O)S(C)=O + O[CH]C(F)(F)F; 98.2
C-O: CS(=O)C(=O)C=C[CH]C(F)(F)F + [OH] (hydroxyl radical); 80.6
C-C: CS(=O)C(=O)C=C[CH]O + F[C](F)F; 66.1
C-F: CS(=O)C(=O)C=CC(O)[C](F)F + [F] (fluorine atom); 128.8
C-H: [CH2]S(=O)C(=O)C=CC(O)C(F)(F)F + [H] (hydrogen atom); 101.9
C-H: CS(=O)C(=O)[C]=CC(O)C(F)(F)F + [H] (hydrogen atom); 105.8
C-H: CS(=O)C(=O)C=[C]C(O)C(F)(F)F + [H] (hydrogen atom); 113.8
C-H: CS(=O)C(=O)C=C[C](O)C(F)(F)F + [H] (hydrogen atom); 79.0
O-H: CS(=O)C(=O)C=CC([O])C(F)(F)F + [H] (hydrogen atom); 111.3

## CS(=O)C(=O)C=CC(O)C1CC1

C-S: [CH3] (methyl radical) + O=[S]C(=O)C=CC(O)C1CC1; 52.7
C-S: C[S]=O + O=[C]C=CC(O)C1CC1; 45.0
C-C: [CH]=CC(=O)S(C)=O + O[CH]C1CC1; 98.1
C-O: CS(=O)C(=O)C=C[CH]C1CC1 + [OH] (hydroxyl radical); 74.6
C-C: CS(=O)C(=O)C=C[CH]O + [CH]1CC1; 68.5
C-H: [CH2]S(=O)C(=O)C=CC(O)C1CC1 + [H] (hydrogen atom); 100.9
C-H: CS(=O)C(=O)[C]=CC(O)C1CC1 + [H] (hydrogen atom); 111.0
C-H: CS(=O)C(=O)C=[C]C(O)C1CC1 + [H] (hydrogen atom); 108.7
C-H: CS(=O)C(=O)C=C[C](O)C1CC1 + [H] (hydrogen atom); 70.9
O-H: CS(=O)C(=O)C=CC([O])C1CC1 + [H] (hydrogen atom); 108.8
C-H: CS(=O)C(=O)C=CC(O)[C]1CC1 + [H] (hydrogen atom); 109.0
C-H: CS(=O)C(=O)C=CC(O)C1[CH]C1 + [H] (hydrogen atom); 109.7